Computed torsional profiles (gas phase, the rest relaxed at each angle, atoms numbered as in the SMILES, hydrogens last, from a machine-learned potential, ±0.1 kcal/mol):

O=C1CC[C@@H]1c1cccs1:

C4-C5-C6-C7 angle (degrees): relative energy (kcal/mol)
-120: 0.0
-60: 0.6
0: 0.5
60: 1.1
120: 0.4
180: 0.6

CC(C)/C=C/C[SiH3]:

C4-C5-C6-Si7 angle (degrees): relative energy (kcal/mol)
-120: 0.2
-60: 1.3
0: 1.2
60: 1.3
120: 0.2
180: 3.1

CC(=O)[C@@H](O)F:

C1-C2-C4-O5 angle (degrees): relative energy (kcal/mol)
-120: 4.7
-60: 4.0
0: 6.1
60: 5.2
120: 3.2
180: 0.0